# Isomers (computed, isolated molecules, 298.15 K)

## C10H11NO4Si (±0.3 kcal/mol)

{"isomer": "O=C(/C=C(/O)c1ccc([N+](=O)[O-])cc1)C[SiH3]", "relative_enthalpy_kcal_per_mol": 13.7}
{"isomer": "O=C(/C=C(\\O)c1ccc([N+](=O)[O-])cc1)C[SiH3]", "relative_enthalpy_kcal_per_mol": 0.0}

## C10H15NO2 (±0.2 kcal/mol)

{"isomer": "CCC/C(=N/Cc1ccco1)OC", "relative_enthalpy_kcal_per_mol": 3.7}
{"isomer": "CCC/C(=N\\Cc1ccco1)OC", "relative_enthalpy_kcal_per_mol": 0.0}

## C15H23N (±0.7 kcal/mol)

{"isomer": "CN(C)[C@H]1CC[C@H](Cc2ccccc2)CC1", "relative_enthalpy_kcal_per_mol": 17.5}
{"isomer": "CN(C)[C@@H]1CCC[C@@H](Cc2ccccc2)C1", "relative_enthalpy_kcal_per_mol": 16.8}
{"isomer": "Cc1ccc([C@H]2CC[C@@H](N(C)C)CC2)cc1", "relative_enthalpy_kcal_per_mol": 15.9}
{"isomer": "CC[C@@H]1C[C@H](Cc2ccccc2)CC[C@H]1N", "relative_enthalpy_kcal_per_mol": 3.4}
{"isomer": "CC(C)[C@H]1CC[C@H](c2ccc(N)cc2)CC1", "relative_enthalpy_kcal_per_mol": 0.0}

## C10H23N3O2S2Si (±0.8 kcal/mol)

{"isomer": "C=C[C@@H]1CC[C@H](S(N)(=O)=O)S[C@@H]1[Si](C)(C)CNN", "relative_enthalpy_kcal_per_mol": 51.7}
{"isomer": "C[C@@]12NCC[C@@H]1[C@@H](S(N)(=O)=O)N([Si](C)(C)C)CS2", "relative_enthalpy_kcal_per_mol": 0.0}

## C3H6F3NS (±0.4 kcal/mol)

{"isomer": "FC(F)(F)CNCS", "relative_enthalpy_kcal_per_mol": 3.5}
{"isomer": "NCSCC(F)(F)F", "relative_enthalpy_kcal_per_mol": 0.0}

## C9H12N4OS (±0.2 kcal/mol)

{"isomer": "N#C[C@H]1CC[C@@H](OCc2nnsn2)CC1", "relative_enthalpy_kcal_per_mol": 0.6}
{"isomer": "N#C[C@H]1CC[C@H](OCc2nnsn2)CC1", "relative_enthalpy_kcal_per_mol": 0.0}